Bond dissociation enthalpy by substituent, computed (gas phase, 298.15 K, machine-learned potential, ±0.5 kcal/mol)

substituent: molecule | product | bond dissociation enthalpy (kcal/mol)
dimethylphosphino: CSCOC(=O)OCP(C)C | [CH2]SC + CP(C)COC([O])=O | 80.3
2-furyl: CSCOC(=O)OCc1ccco1 | [CH2]SC + [O]C(=O)OCc1ccco1 | 81.0
fluoromethyl: CSCOC(=O)OCCF | [CH2]SC + [O]C(=O)OCCF | 81.1
2-thienyl: CSCOC(=O)OCc1cccs1 | [CH2]SC + [O]C(=O)OCc1cccs1 | 82.0
chloromethyl: CSCOC(=O)OCCCl | [CH2]SC + [O]C(=O)OCCCl | 82.5

acetyl: CC(=O)N1CCC(C2CC2)CC1 | CC(=O)N1CC[C](C2CC2)CC1 + [H] | 96.3
hydroxy: ON1CCC(C2CC2)CC1 | ON1CC[C](C2CC2)CC1 + [H] | 96.5
fluoro: FN1CCC(C2CC2)CC1 | FN1CC[C](C2CC2)CC1 + [H] | 96.5
methylsulfonyl: CS(=O)(=O)N1CCC(C2CC2)CC1 | CS(=O)(=O)N1CC[C](C2CC2)CC1 + [H] | 96.6
hydroxymethyl: OCN1CCC(C2CC2)CC1 | OCN1CC[C](C2CC2)CC1 + [H] | 97.8

hydroxymethyl: CSN1CCOC(CO)C1 | CSN1[CH]COC(CO)C1 + [H] | 93.8
benzyl: CSN1CCOC(Cc2ccccc2)C1 | CSN1[CH]COC(Cc2ccccc2)C1 + [H] | 93.8
methoxycarbonyl: COC(=O)C1CN(SC)CCO1 | COC(=O)C1CN(SC)[CH]CO1 + [H] | 93.9
ethynyl: C#CC1CN(SC)CCO1 | C#CC1CN(SC)[CH]CO1 + [H] | 94.0
hydroxy: CSN1CCOC(O)C1 | CSN1[CH]COC(O)C1 + [H] | 94.8